Proton affinities of O=Cc1ccc(Cl)nc1 (calculated, isolated molecules, 298.15 K, ±0.5 kcal/mol)

ion formed,atom,proton affinity (kcal/mol)
O=Cc1ccc(Cl)[nH+]c1,N,209.6
[OH+]=Cc1ccc(Cl)nc1,O,192.7